Calculated isomers of C11H12N6O3S (gas phase, 298.15 K, ±0.013 eV)

isomer: ΔH relative to the lowest isomer listed (eV)
- CC(=O)c1nsc(/N=C/c2nn[nH]c2C(N)=O)c1CCO: 0.000
- CC(=O)c1nsc(/N=C\c2nn[nH]c2C(N)=O)c1CCO: 0.325